Electron affinities of radicals (computed, gas phase, 298.15 K, from a machine-learned potential, ±0.5 kcal/mol)

radical,anion,electron affinity (kcal/mol)
O=C1C[C](C2CCC2)C(=O)N1,O=C1C[C-](C2CCC2)C(=O)N1,46.8
O=C1C[C](F)C(=O)N1,O=C1C[C-](F)C(=O)N1,47.9
O=C1C[C](Oc2ccccc2)C(=O)N1,O=C1C[C-](Oc2ccccc2)C(=O)N1,49.7
O=C1[CH]C(C2CCC2)C(=O)N1,O=C1[CH-]C(C2CCC2)C(=O)N1,51.1
O=C1C[C](Cl)C(=O)N1,O=C1C[C-](Cl)C(=O)N1,53.0
O=C1C[C](CO)C(=O)N1,O=C1C[C-](CO)C(=O)N1,53.9
O=C1C[C](C2CO2)C(=O)N1,O=C1C[C-](C2CO2)C(=O)N1,54.3
O=C1[CH]C(C2CO2)C(=O)N1,O=C1[CH-]C(C2CO2)C(=O)N1,55.1
O=C1[CH]C(CO)C(=O)N1,O=C1[CH-]C(CO)C(=O)N1,56.5
O=C1C[C](OC(F)(F)F)C(=O)N1,O=C1C[C-](OC(F)(F)F)C(=O)N1,58.3
[O]CC1CC(=O)NC1=O,O=C1CC(C[O-])C(=O)N1,60.0
O=C1[CH]C(Oc2ccccc2)C(=O)N1,O=C1[CH-]C(Oc2ccccc2)C(=O)N1,61.6
O=C1[CH]C(F)C(=O)N1,O=C1[CH-]C(F)C(=O)N1,63.6
O=C1[CH]C([N+](=O)[O-])C(=O)N1,O=C1[CH-]C([N+](=O)[O-])C(=O)N1,70.7
O=C1CC(C2CCC2)C(=O)[N]1,O=C1CC(C2CCC2)C(=O)[N-]1,94.0
O=C1CC(C2CO2)C(=O)[N]1,O=C1CC(C2CO2)C(=O)[N-]1,97.9
O=C1CC(CO)C(=O)[N]1,O=C1CC(CO)C(=O)[N-]1,101.1
O=C1CC(F)C(=O)[N]1,O=C1CC(F)C(=O)[N-]1,101.8
O=C1CC(Cl)C(=O)[N]1,O=C1CC(Cl)C(=O)[N-]1,102.6
O=C1CC(OC(F)(F)F)C(=O)[N]1,O=C1CC(OC(F)(F)F)C(=O)[N-]1,105.7
O=C1CC([N+](=O)[O-])C(=O)[N]1,O=C1CC([N+](=O)[O-])C(=O)[N-]1,110.9